Enthalpies of isomers, computed (gas phase, 298.15 K)

C3H4FNO2 (±0.17 kcal/mol)

{"isomer": "O=[N+]([O-])[C@@H]1C[C@@H]1F", "relative_enthalpy_kcal_per_mol": 3.4}
{"isomer": "O=[N+]([O-])[C@@H]1C[C@H]1F", "relative_enthalpy_kcal_per_mol": 0.0}

C10H18O2S (±0.2 kcal/mol)

{"isomer": "CS(=O)(=O)[C@@]12CCCC[C@H]1CCC2", "relative_enthalpy_kcal_per_mol": 4.3}
{"isomer": "CS(=O)(=O)[C@@]12CCCC[C@@H]1CCC2", "relative_enthalpy_kcal_per_mol": 0.0}

C6H10Cl2 (±0.4 kcal/mol)

{"isomer": "C=CCCCC(Cl)Cl", "relative_enthalpy_kcal_per_mol": 26.9}
{"isomer": "ClC[C@@H]1CC[C@H]1CCl", "relative_enthalpy_kcal_per_mol": 26.4}
{"isomer": "C=CCC[C@@H](Cl)CCl", "relative_enthalpy_kcal_per_mol": 23.4}
{"isomer": "C=C(C)CCC(Cl)Cl", "relative_enthalpy_kcal_per_mol": 23.3}
{"isomer": "C=CC[C@@H](Cl)CCCl", "relative_enthalpy_kcal_per_mol": 22.8}
{"isomer": "Cl[C@@H]1CCCC[C@H]1Cl", "relative_enthalpy_kcal_per_mol": 1.6}
{"isomer": "Cl[C@@H]1CCC[C@@H](Cl)C1", "relative_enthalpy_kcal_per_mol": 0.8}
{"isomer": "Cl[C@H]1CC[C@H](Cl)CC1", "relative_enthalpy_kcal_per_mol": 0.0}

C11H14O2 (±0.2 kcal/mol)

{"isomer": "OC[C@@H]1CO[C@H](c2ccccc2)C1", "relative_enthalpy_kcal_per_mol": 0.4}
{"isomer": "OC[C@@H]1CO[C@@H](c2ccccc2)C1", "relative_enthalpy_kcal_per_mol": 0.0}

C4H9O2P (±0.3 kcal/mol)

{"isomer": "CP(C)[C@@H]1COO1", "relative_enthalpy_kcal_per_mol": 94.9}
{"isomer": "OC[P@@H]C[C@@H]1CO1", "relative_enthalpy_kcal_per_mol": 48.6}
{"isomer": "COCC[P@@H]C=O", "relative_enthalpy_kcal_per_mol": 38.9}
{"isomer": "CP(C)[C@@H]1O[C@@H]1O", "relative_enthalpy_kcal_per_mol": 34.9}
{"isomer": "COC[P@@H]C(C)=O", "relative_enthalpy_kcal_per_mol": 34.1}
{"isomer": "CC[P@@H]C(=O)OC", "relative_enthalpy_kcal_per_mol": 12.8}
{"isomer": "CP(C)COC=O", "relative_enthalpy_kcal_per_mol": 9.8}
{"isomer": "CC(=O)CC[P@@H]O", "relative_enthalpy_kcal_per_mol": 0.0}

C12H16O3 (±0.2 kcal/mol)

{"isomer": "COC(=O)[C@H]1CC[C@@H](c2ccco2)CC1", "relative_enthalpy_kcal_per_mol": 0.9}
{"isomer": "COC(=O)[C@H]1CC[C@H](c2ccco2)CC1", "relative_enthalpy_kcal_per_mol": 0.0}